Proton affinities, calculated (gas phase, 298.15 K, machine-learned potential, ±0.6 kcal/mol)

CC(C)C(NC(=O)c1ccccc1)C(=O)O:

| ion formed | atom | proton affinity (kcal/mol) |
| --- | --- | --- |
| CC(C)C(NC(=[OH+])c1ccccc1)C(=O)O | O | 219.4 |

CC(C)C(NC(=O)c1ccccc1)C(N)=O:

| ion formed | atom | proton affinity (kcal/mol) |
| --- | --- | --- |
| CC(C)C(NC(=[OH+])c1ccccc1)C(N)=O | O | 226.5 |

CC(C)C(NC(=O)c1ccccc1)C1CC1:

| ion formed | atom | proton affinity (kcal/mol) |
| --- | --- | --- |
| CC(C)C(NC(=[OH+])c1ccccc1)C1CC1 | O | 222.6 |